Computed bonds broken and formed (isolated molecules, 298.15 K, bond dissociation enthalpies in kcal/mol, ±0.5 kcal/mol)

O=C1OC(Br)CC1S + methane, C → CSC1CC(Br)OC1=O + hydrogen, [H][H]; broken S-H in O=C1OC(Br)CC1S 88.8, C-H in methane, C 104.7; formed S-C in CSC1CC(Br)OC1=O 76.1, H-H in hydrogen, [H][H] 104.1; ΔH 193.5 - 180.2 = 13.3 kcal/mol

O=C1OC(CO)CC1O + hydrogen chloride, Cl → O=C1OC(Cl)CC1O + methanol, CO; broken C-C in O=C1OC(CO)CC1O 88.1, Cl-H in hydrogen chloride, Cl 103.0; formed C-Cl in O=C1OC(Cl)CC1O 83.2, C-H in methanol, CO 96.0; ΔH 191.1 - 179.2 = 11.9 kcal/mol